## Calculated reaction thermochemistry (isolated molecules, 298.15 K, ±4 kJ/mol)

reaction: reaction enthalpy (kJ/mol)
COc1ccc(C(Cl)C(=NO)[N+](=O)[O-])cc1 + Cl = COc1ccc(CC(=NO)[N+](=O)[O-])cc1 + ClCl: 94
COc1ccc(CC(=NO)[N+](=O)[O-])cc1Cl + Cl = COc1ccc(CC(=NO)[N+](=O)[O-])cc1 + ClCl: 115